## Molecules in contact, calculated (gas phase, best geometry found, against the relaxed molecules far apart, ±0.1 kcal/mol)

| pair | energy gained on contact (kcal/mol) | closest contact |
| --- | --- | --- |
| ethane, CC with butane, CCCC | 1.7 | H···H 2.35 Å |
| CSC(=O)C=O with methyl formate, COC=O | 4.8 | H···O 2.34 Å |
| O=C=CCCCl with acetic acid, CC(=O)O | 5.3 | H···O 2.62 Å |
| N=C(N)CCCl with dimethyl sulfide, CSC | 5.7 | H···H 2.45 Å |
| N#CCSCBr with tetrahydrofuran, C1CCOC1 | 6.4 | H···O 2.15 Å |
| guanidinium, NC(N)=[NH2+] with ethylene oxide, C1CO1 | 19.9 | H···O 1.93 Å |